Conformers of CCCC(=O)CC(=O)O (computed, gas phase, atoms numbered as in the SMILES, hydrogens last, machine-learned potential, ±0.4 kJ/mol)

conformer  shape                                                                                                                      relative energy (kJ/mol)
1          C1-C2-C3-C4 -71°; C2-C3-C4-O5 -14°; C3-C4-C6-C7 156°; C4-C6-C7-O8 -159°; C6-C7-O9-H19 -7°; hydrogen bond O9-H···O5 1.75 Å  0.0
2          C1-C2-C3-C4 -180°; C2-C3-C4-O5 0°; C3-C4-C6-C7 -180°; C4-C6-C7-O8 180°; C6-C7-O9-H19 0°; hydrogen bond O9-H···O5 1.72 Å    1.0
3          C1-C2-C3-C4 -71°; C2-C3-C4-O5 -13°; C3-C4-C6-C7 -177°; C4-C6-C7-O8 174°; C6-C7-O9-H19 3°; hydrogen bond O9-H···O5 1.72 Å   1.4
4          C1-C2-C3-C4 -70°; C2-C3-C4-O5 -17°; C3-C4-C6-C7 -77°; C4-C6-C7-O8 5°; C6-C7-O9-H19 180°                                    2.5
5          C1-C2-C3-C4 -180°; C2-C3-C4-O5 9°; C3-C4-C6-C7 77°; C4-C6-C7-O8 -7°; C6-C7-O9-H19 -180°                                    2.9